# Calculated molecules in contact (isolated molecules, best geometry found, against the relaxed molecules far apart, from a machine-learned potential, ±0.1 kcal/mol)

pair	interaction energy (kcal/mol)	closest contact
CC(C)Cl with ethylene (C=C)	-2.4	H···H 2.68 Å
CC/C=C/Br with ethanol (CCO)	-4.2	C···H 2.43 Å
C[SiH2]CO with fluoroform (FC(F)F)	-4.2	O···H 2.41 Å
CC(=O)CS with hydrogen sulfide (S)	-4.5	O···H 2.18 Å
S[C@@H]1C=COC1 with thiophene (c1ccsc1)	-4.6	H···C 2.75 Å
[C-]#[N+]CBr with methanol (CO)	-5.2	H···O 2.33 Å
NCC(=O)Cl with benzene (c1ccccc1)	-5.6	H···C 2.72 Å
OCC(F)CO with pyrrole (c1cc[nH]c1)	-5.6	H···C 2.39 Å
O=C(S)C[SiH3] with tetrahydrofuran (C1CCOC1)	-6.8	H···O 2.08 Å
FCCC1CC1 with acetamide (CC(N)=O)	-6.9	F···H 1.99 Å
CSSCCN with pyrrole (c1cc[nH]c1)	-8.6	N···H 2.00 Å
methylammonium (C[NH3+]) with ethanol (CCO)	-21.8	H···O 1.63 Å